Computed reaction thermochemistry (isolated molecules, 298.15 K, ±2 kJ/mol)

| reaction | heat of reaction (kJ/mol) | Gibbs energy of reaction (kJ/mol) |
| --- | --- | --- |
| C=CCC(=O)N(C)C + water, O -> CC(O)CC(=O)N(C)C | -70 | -20 |
| C=CCC(=O)N(C)CC + hydrogen bromide, Br -> CCN(C)C(=O)CC(C)Br | -86 | -40 |